# Bonds broken and formed, calculated (gas phase, 298.15 K, bond dissociation enthalpies in kJ/mol, ±2 kJ/mol)

CC(CO)S(C)(=O)=O + BrBr (bromine) -> CBr (bromomethane) + CS(=O)(=O)C(Br)CO
Broken: C-C in CC(CO)S(C)(=O)=O 382, Br-Br in BrBr (bromine) 192
Formed: C-Br in CBr (bromomethane) 294, C-Br in CS(=O)(=O)C(Br)CO 284
ΔH = 574 - 578 = -4 kJ/mol